# Reaction enthalpies from bond strengths (computed, isolated molecules, 298.15 K, bond dissociation enthalpies in kcal/mol, machine-learned potential, ±0.4 kcal/mol)

CS(=O)(=O)CC(=O)S + hydrogen fluoride (F) -> CS(=O)(=O)CF + O=CS
Broken: C-C in CS(=O)(=O)CC(=O)S 80.8, F-H in hydrogen fluoride (F) 136.3
Formed: C-F in CS(=O)(=O)CF 109.1, C-H in O=CS 86.5
ΔH = 217.1 - 195.6 = 21.5 kcal/mol

NCC(=O)S + hydrogen ([H][H]) -> O=CS + methylamine (CN)
Broken: C-C in NCC(=O)S 74.6, H-H in hydrogen ([H][H]) 104.1
Formed: C-H in O=CS 86.5, C-H in methylamine (CN) 92.7
ΔH = 178.7 - 179.2 = -0.5 kcal/mol

O=C(S)CB(O)O + water (O) -> O=C(O)S + CB(O)O
Broken: C-C in O=C(S)CB(O)O 81.8, O-H in water (O) 118.6
Formed: C-O in O=C(O)S 101.5, C-H in CB(O)O 98.8
ΔH = 200.4 - 200.3 = 0.1 kcal/mol

O=C(S)CCF + ammonia (N) -> NCCF + O=CS
Broken: C-C in O=C(S)CCF 81.1, N-H in ammonia (N) 107.2
Formed: C-N in NCCF 87.0, C-H in O=CS 86.5
ΔH = 188.3 - 173.5 = 14.8 kcal/mol

O=C(S)CCO + hydrogen ([H][H]) -> water (O) + CCC(=O)S
Broken: O-C in O=C(S)CCO 96.1, H-H in hydrogen ([H][H]) 104.1
Formed: O-H in water (O) 118.6, C-H in CCC(=O)S 102.0
ΔH = 200.2 - 220.6 = -20.4 kcal/mol

O=C(S)CS + chlorine (ClCl) -> hydrogen chloride (Cl) + O=C(S)C(S)Cl
Broken: H-C in O=C(S)CS 82.0, Cl-Cl in chlorine (ClCl) 57.8
Formed: H-Cl in hydrogen chloride (Cl) 103.0, C-Cl in O=C(S)C(S)Cl 62.2
ΔH = 139.8 - 165.2 = -25.4 kcal/mol